**Interaction energies (calculated, isolated molecules, molecules kept rigid in the shapes that they have in contact, zero with the same shapes far apart, from a machine-learned potential, ±0.4 kJ/mol)**

NC/C=N/O and c1ccsc1, N···S:

distance (Å): energy (kJ/mol)
3.43: -12
3.63: -18
3.83: -20
4.03: -19
4.23: -17
4.53: -13
4.83: -10
5.33: -6
5.83: -4
6.83: -1
7.83: -1
9.83: 0

NS(=O)(=O)CF and CCO, H···O:

1.51: -19
1.71: -38
1.91: -43
2.11: -40
2.31: -35
2.61: -27
2.91: -20
3.41: -12
3.91: -7
4.91: -3
5.91: -1
7.91: 0